# Geometry (calculated, isolated molecules, Å, at the energy minimum)

## N#C[C@H]1CC[C@H](c2ccc(Cl)cc2)C1, C12H12ClN

26
C12H12ClN
H -2.5016 1.6601 -2.0489
H -0.6571 1.7690 -0.4649
C -2.5969 -0.0851 -0.7129
H 4.1433 -0.9205 1.1447
C -1.8504 -0.0345 -3.0663
H -0.4368 0.8024 1.8233
C 3.1401 -0.5453 1.2827
C 0.8870 -0.1949 0.4502
C -0.5557 1.0201 -1.2522
C -1.9490 0.7477 -1.8299
H 1.2497 1.0374 3.6077
H 0.3109 -0.9277 -1.4441
N -1.7548 -0.6797 -4.0216
C 2.7894 0.0706 2.4737
H 0.1564 1.3914 -1.9863
H -1.5469 -1.9896 -0.6766
H -1.5170 -1.1471 0.8593
H -2.9015 0.6041 0.0754
H -3.4794 -0.6261 -1.0457
C 1.5043 0.5603 2.6729
C 0.5651 0.4242 1.6603
Cl 3.9661 0.2296 3.7339
H 2.4541 -1.1573 -0.6493
C -0.1342 -0.3312 -0.6466
C 2.1840 -0.6726 0.2797
C -1.4689 -1.0055 -0.2185

Rotational constants (GHz): 2.136, 0.244, 0.232

## N#C[C@H]1CC[C@@H](c2ccc(Cl)cc2)C1, C12H12ClN

26
C12H12ClN
H -0.5849 2.8651 0.4555
C 1.5418 3.0453 0.3154
C -1.2448 -0.6170 -1.2229
C 2.7306 2.3645 0.1068
H 3.6754 0.4802 -0.2814
C 1.5363 0.3016 -0.1386
H -0.1073 -1.2572 1.4202
C -0.2991 -2.8615 -0.7886
H -2.1221 -0.2307 -1.7387
N 0.6965 -3.4511 -0.7859
H -1.4407 -0.3661 2.1439
C -1.0878 -0.8215 1.2207
H -0.4088 -0.5687 -1.9168
H 1.5521 -0.7671 -0.3164
C -1.5302 -2.0661 -0.7667
H -3.0499 -1.5315 0.6506
C 0.3219 0.9616 0.0696
H 1.5537 4.1109 0.4896
Cl 4.2291 3.2326 0.1328
H -1.7860 0.9283 0.1865
C 2.7390 0.9935 -0.1213
C 0.3451 2.3355 0.2939
C -0.9789 0.2029 0.0725
C -2.0219 -1.8965 0.6792
H -2.2588 -2.5620 -1.4055
H -2.0004 -2.8250 1.2456

Rotational constants (GHz): 1.480, 0.295, 0.262

## Nc1nc([C@H](F)[C@@H](O)C=O)c(OC(F)(F)F)n1C(F)(F)F, C8H6F7N3O3

27
C8H6F7N3O3
C 0.0594 0.3101 -1.0750
F 0.9033 -2.2690 -1.8395
O -0.8238 -1.4059 3.4316
H 0.0774 2.8042 2.2707
C -1.6299 -1.3085 2.5367
F 1.4862 3.5626 -1.0963
H -1.4750 -1.9077 -0.8753
C -1.6373 -1.2714 -0.0075
H -2.2439 -2.8570 1.2542
F 1.7217 2.0204 -2.5771
H 0.7142 3.6563 0.9681
N -0.6846 0.8142 0.9800
N 0.6431 1.5213 -0.6618
C -1.4452 -2.1028 1.2591
F -2.9681 -0.8568 -0.0229
C -0.7502 -0.0869 -0.0697
H 0.2045 -2.5232 2.1010
H -2.5379 -0.7010 2.6268
N 0.5998 2.7609 1.4110
F 1.3961 -1.3651 -3.7264
C 1.6891 2.2554 -1.2807
F 2.8765 1.9647 -0.7675
C 1.2328 -1.1382 -2.4423
O 0.2473 -0.1960 -2.3242
C 0.1518 1.7399 0.6138
O -0.1863 -2.7030 1.2335
F 2.3790 -0.7177 -1.9204

Rotational constants (GHz): 0.411, 0.263, 0.194

## C#C/C=C/C=C\C(C)(C)C, C10H14

24
C10H14
C 0.3883 -0.6623 1.3718
H 0.7197 -1.1610 2.2764
C -0.5874 -0.7819 -1.6739
H 0.9201 1.4407 -2.2533
C -1.2883 0.4605 2.7548
H -0.7427 -1.8604 -1.6450
C 1.8369 -1.0889 -2.0953
C 0.8151 -0.4267 -1.1688
H -4.1168 2.7551 3.3531
H 1.7108 -0.7322 -3.1178
H 2.8550 -0.8590 -1.7783
C -3.3031 2.0974 3.1748
H -0.7043 -0.4479 -2.7062
H 1.8506 -1.6753 0.3268
C -2.3776 1.3489 2.9650
H 1.7164 -2.1729 -2.0957
H -0.9088 -0.0643 3.6237
H 0.3183 1.6295 -0.6059
H -1.1168 0.7864 0.6985
C -0.7217 0.2517 1.5499
C 1.0306 1.0894 -1.2262
H 2.0333 1.3465 -0.8842
C 1.0423 -0.9569 0.2339
H -1.3699 -0.3163 -1.0781

Rotational constants (GHz): 3.036, 0.553, 0.521